Relaxed molecules, calculated positions (Å). Atoms in no particular order

N1: at (1.375, 1.457, -2.219)
H2: at (1.280, -1.517, -0.391)
C3: at (-0.615, 0.714, -0.681)
C4: at (0.487, 1.141, -1.549)
C5: at (0.699, -0.118, 1.175)
H6: at (0.134, -2.205, 0.742)
H7: at (-0.708, -1.237, -1.694)
H8: at (-1.712, -1.067, -0.253)
H9: at (0.114, 1.997, 0.951)
H10: at (0.586, -0.402, 2.220)
H11: at (-1.211, 0.906, 1.360)
C12: at (-0.285, 0.998, 0.792)
C13: at (-0.745, -0.815, -0.692)
H14: at (1.722, 0.226, 1.042)
H15: at (-1.521, 1.218, -1.014)
C16: at (0.401, -1.294, 0.212)

Bonds of each atom but hydrogen, with their lengths:
N1: C4 1.156
C3: C4 1.466, C12 1.536, C13 1.535, H15 1.089
C4: N1 1.156, C3 1.466
C5: H10 1.089, C12 1.536, H14 1.087, C16 1.549
C12: C3 1.536, C5 1.536, H9 1.087, H11 1.090
C13: C3 1.535, H7 1.088, H8 1.091, C16 1.536
C16: H2 1.089, C5 1.549, H6 1.087, C13 1.536

Triple bond: N1#C4

SMILES: N#CC1CCCC1

Atoms in the order of the SMILES: N1, C4, C3, C12, C5, C16, C13


C1: at (-0.238, -0.182, -0.027)
H2: at (0.584, -0.658, -0.541)
H3: at (1.229, 1.802, 2.421)
O4: at (-2.594, -0.697, -2.541)
F5: at (2.627, -0.131, 0.132)
H6: at (-0.932, -1.807, -1.950)
H7: at (-2.068, 0.039, -2.862)
H8: at (-0.842, 1.154, 1.540)
C9: at (0.039, 0.727, 1.074)
C10: at (-1.496, -0.446, -0.409)
C11: at (2.585, 0.704, 1.173)
F12: at (3.313, 1.781, 0.843)
H13: at (-2.329, 0.034, 0.094)
F14: at (3.229, 0.103, 2.184)
H15: at (-2.481, -2.170, -1.187)
C16: at (-1.841, -1.362, -1.535)
C17: at (1.213, 1.109, 1.591)

Bonds of each atom but hydrogen, with their lengths:
C1: H2 1.080, C9 1.454, C10 1.341
O4: H7 0.960, C16 1.422
F5: C11 1.335
C9: C1 1.454, H8 1.084, C17 1.338
C10: C1 1.341, H13 1.085, C16 1.492
C11: F5 1.335, F12 1.341, F14 1.341, C17 1.490
F12: C11 1.341
F14: C11 1.341
C16: O4 1.422, H6 1.094, C10 1.492, H15 1.088
C17: H3 1.081, C9 1.338, C11 1.490

Double bonds: C1=C10, C9=C17

SMILES: OC/C=C/C=C\C(F)(F)F

Atoms in the order of the SMILES: O4, C16, C10, C1, C9, C17, C11, F5, F12, F14


H1: at (-0.394, -3.133, 1.605)
C2: at (-2.957, -1.209, 1.028)
H3: at (-1.184, 0.968, 2.723)
C4: at (-0.147, -2.419, 0.818)
O5: at (-1.179, -0.414, -1.606)
H6: at (0.925, -2.227, 0.862)
H7: at (-0.847, -0.592, 3.469)
C8: at (2.453, 2.230, 0.172)
C9: at (1.629, -0.073, -1.145)
H10: at (-0.302, 0.876, -2.980)
H11: at (0.431, 0.266, 2.606)
H12: at (1.301, -0.968, -1.658)
H13: at (-1.573, -0.214, -3.579)
C14: at (-1.265, 0.414, -2.748)
C15: at (-0.634, 0.033, 2.600)
Si16: at (-1.127, -0.848, 1.029)
C17: at (3.390, 1.435, -0.479)
C18: at (0.681, 0.721, -0.498)
H19: at (-2.008, 1.204, -2.597)
C20: at (2.972, 0.286, -1.141)
H21: at (-3.249, -1.694, 0.096)
H22: at (0.380, 2.507, 0.655)
H23: at (2.766, 3.130, 0.683)
H24: at (3.693, -0.336, -1.654)
C25: at (-0.765, 0.302, -0.446)
H26: at (4.435, 1.712, -0.474)
C27: at (1.107, 1.878, 0.155)
H28: at (-3.539, -0.291, 1.126)
H29: at (-3.230, -1.865, 1.856)
H30: at (-0.372, -2.883, -0.143)
H31: at (-1.385, 1.204, -0.334)

Bonds of each atom but hydrogen, with their lengths:
C2: Si16 1.865, H21 1.090, H28 1.091, H29 1.091
C4: H1 1.091, H6 1.090, Si16 1.864, H30 1.091
O5: C14 1.413, C25 1.425
C8: C17 1.391, H23 1.081, C27 1.391
C9: H12 1.082, C18 1.396, C20 1.390
C14: O5 1.413, H10 1.093, H13 1.086, H19 1.095
C15: H3 1.092, H7 1.091, H11 1.090, Si16 1.867
Si16: C2 1.865, C4 1.864, C15 1.867, C25 1.905
C17: C8 1.391, C20 1.390, H26 1.081
C18: C9 1.396, C25 1.506, C27 1.395
C20: C9 1.390, C17 1.390, H24 1.082
C25: O5 1.425, Si16 1.905, C18 1.506, H31 1.100
C27: C8 1.391, C18 1.395, H22 1.084

Aromatic bonds: C8:C17, C8:C27, C9:C18, C9:C20, C17:C20, C18:C27

SMILES: CO[C@H](c1ccccc1)[Si](C)(C)C

Atoms in the order of the SMILES: C14, O5, C25, C18, C27, C8, C17, C20, C9, Si16, C4, C2, C15